Bonds broken and formed (calculated, gas phase, 298.15 K, bond dissociation enthalpies in kJ/mol, ±2 kJ/mol):

CC(=O)NCc1ccc(F)cc1 + ClCl -> Cl + CC(=O)NCc1ccc(F)cc1Cl
Broken: H-C in CC(=O)NCc1ccc(F)cc1 471, Cl-Cl in ClCl 242
Formed: H-Cl in Cl 431, C-Cl in CC(=O)NCc1ccc(F)cc1Cl 407
ΔH = 713 - 838 = -125 kJ/mol